Conformers, calculated (isolated molecules, atoms numbered as in the SMILES, hydrogens last, machine-learned potential, ±0.004 eV)

COC1(OC[C@@]23CCC[C@@H]4NCCC[C@@]42NCSCC3)CC1

conformer: shape | ΔE (eV)
1: C1-O2-C3-O4 -65°; O2-C3-O4-C5 -71°; C3-O4-C5-C6 -164°; O4-C5-C6-C7 -68°; C5 on C6 axial; C20 on C6 equatorial; N11 on C10 equatorial; C14 on C15 axial; N16 on C15 equatorial; C9 on C10 axial; N16 on C15 axial; C6 on C15 equatorial; hydrogen bond N16-H···N11 2.17 Å | 0.000
2: C1-O2-C3-O4 67°; O2-C3-O4-C5 71°; C3-O4-C5-C6 173°; O4-C5-C6-C7 51°; C5 on C6 axial; C20 on C6 equatorial; N11 on C10 equatorial; C14 on C15 axial; N16 on C15 equatorial; C9 on C10 axial; N16 on C15 axial; C6 on C15 equatorial | 0.050
3: C1-O2-C3-O4 -62°; O2-C3-O4-C5 -62°; C3-O4-C5-C6 -176°; O4-C5-C6-C7 50°; C5 on C6 axial; C20 on C6 equatorial; N11 on C10 equatorial; C14 on C15 axial; N16 on C15 equatorial; C9 on C10 axial; N16 on C15 axial; C6 on C15 equatorial | 0.063
4: C1-O2-C3-O4 63°; O2-C3-O4-C5 60°; C3-O4-C5-C6 167°; O4-C5-C6-C7 -82°; C5 on C6 axial; C20 on C6 equatorial; N11 on C10 equatorial; C14 on C15 axial; N16 on C15 equatorial; C9 on C10 axial; N16 on C15 axial; C6 on C15 equatorial | 0.118
5: C1-O2-C3-O4 78°; O2-C3-O4-C5 -88°; C3-O4-C5-C6 -178°; O4-C5-C6-C7 48°; C5 on C6 axial; C20 on C6 equatorial; N11 on C10 equatorial; C14 on C15 axial; N16 on C15 equatorial; C9 on C10 axial; N16 on C15 axial; C6 on C15 equatorial | 0.207

COC1(OC[C@@]23CCC[C@@H]4NCCC[C@]42NCSCC3)CC1

1: C1-O2-C3-O4 -65°; O2-C3-O4-C5 -65°; C3-O4-C5-C6 -180°; O4-C5-C6-C7 47°; C5 on C6 axial; C20 on C6 equatorial; N11 on C10 equatorial; C14 on C15 equatorial; N16 on C15 axial; C9 on C10 equatorial; N16 on C15 axial; C6 on C15 equatorial | 0.000
2: C1-O2-C3-O4 -65°; O2-C3-O4-C5 -63°; C3-O4-C5-C6 -162°; O4-C5-C6-C7 161°; C5 on C6 axial; C20 on C6 equatorial; N11 on C10 equatorial; C14 on C15 equatorial; N16 on C15 axial; C9 on C10 equatorial; N16 on C15 axial; C6 on C15 equatorial | 0.036
3: C1-O2-C3-O4 73°; O2-C3-O4-C5 71°; C3-O4-C5-C6 179°; O4-C5-C6-C7 -68°; C5 on C6 axial; C20 on C6 equatorial; N11 on C10 equatorial; C14 on C15 equatorial; N16 on C15 axial; C9 on C10 equatorial; N16 on C15 axial; C6 on C15 equatorial; hydrogen bond N16-H···N11 2.19 Å | 0.083
4: C1-O2-C3-O4 -65°; O2-C3-O4-C5 -64°; C3-O4-C5-C6 -177°; O4-C5-C6-C7 50° | 0.217
5: C1-O2-C3-O4 70°; O2-C3-O4-C5 74°; C3-O4-C5-C6 -166°; O4-C5-C6-C7 55° | 0.222

COC1(OC[C@@]23CCC[C@H]4NCCC[C@@]42NCSCC3)CC1

1: C1-O2-C3-O4 -62°; O2-C3-O4-C5 -64°; C3-O4-C5-C6 178°; O4-C5-C6-C7 53°; hydrogen bond N16-H···N11 2.16 Å | 0.000
2: C1-O2-C3-O4 -82°; O2-C3-O4-C5 79°; C3-O4-C5-C6 151°; O4-C5-C6-C7 50°; hydrogen bond N16-H···N11 2.16 Å | 0.105
3: C1-O2-C3-O4 103°; O2-C3-O4-C5 -68°; C3-O4-C5-C6 178°; O4-C5-C6-C7 51°; hydrogen bond N16-H···N11 2.15 Å | 0.145
4: C1-O2-C3-O4 -67°; O2-C3-O4-C5 166°; C3-O4-C5-C6 166°; O4-C5-C6-C7 53°; hydrogen bond N16-H···N11 2.16 Å | 0.156

COC1(OC[C@@]23CCC[C@H]4NCCC[C@]42NCSCC3)CC1

1: C1-O2-C3-O4 64°; O2-C3-O4-C5 65°; C3-O4-C5-C6 -176°; O4-C5-C6-C7 62°; hydrogen bond N16-H···N11 2.15 Å | 0.000
2: C1-O2-C3-O4 64°; O2-C3-O4-C5 64°; C3-O4-C5-C6 -180°; O4-C5-C6-C7 70° | 0.194
3: C1-O2-C3-O4 65°; O2-C3-O4-C5 66°; C3-O4-C5-C6 174°; O4-C5-C6-C7 -170° | 0.201
4: C1-O2-C3-O4 -67°; O2-C3-O4-C5 -67°; C3-O4-C5-C6 -166°; O4-C5-C6-C7 -169° | 0.205
5: C1-O2-C3-O4 -66°; O2-C3-O4-C5 -67°; C3-O4-C5-C6 179°; O4-C5-C6-C7 -39° | 0.274